Calculated bond dissociation enthalpy by substituent (isolated molecules, 298.15 K, from a machine-learned potential, ±2 kJ/mol)

| substituent | molecule | product | bond dissociation enthalpy (kJ/mol) |
| --- | --- | --- | --- |
| ethynyl | C#CCCCCCOC | C#C[CH2] + [CH2]CCCOC | 329 |
| mercapto | COCCCCCS | [CH2]CCCOC + [CH2]S | 348 |
| methoxycarbonyl | COCCCCCC(=O)OC | [CH2]CCCOC + [CH2]C(=O)OC | 358 |
| cyclopropyl | COCCCCCC1CC1 | [CH2]CCCOC + [CH2]C1CC1 | 361 |
| carbamoyl | COCCCCCC(N)=O | [CH2]CCCOC + [CH2]C(N)=O | 362 |
| methyl | CCCCCCOC | [CH2]C + [CH2]CCCOC | 367 |
| tert-butyl | COCCCCCC(C)(C)C | [CH2]CCCOC + [CH2]C(C)(C)C | 371 |
| benzyl | COCCCCCCc1ccccc1 | [CH2]CCCOC + [CH2]Cc1ccccc1 | 372 |
| aminomethyl | COCCCCCCN | [CH2]CCCOC + [CH2]CN | 372 |
| bromo | COCCCCCBr | [CH2]CCCOC + [CH2]Br | 376 |
| fluoro | COCCCCCF | [CH2]CCCOC + [CH2]F | 384 |
| methylsulfonyl | COCCCCCS(C)(=O)=O | [CH2]CCCOC + [CH2]S(C)(=O)=O | 389 |

| substituent | molecule | product | bond dissociation enthalpy (kJ/mol) |
| --- | --- | --- | --- |
| carbamoyl | CC(=O)Oc1ccc(C(N)=O)s1 | CC(=O)Oc1c[c]c(C(N)=O)s1 + [H] | 477 |
| 4-chlorophenyl | CC(=O)Oc1ccc(-c2ccc(Cl)cc2)s1 | CC(=O)Oc1c[c]c(-c2ccc(Cl)cc2)s1 + [H] | 480 |
| oxiranyl | CC(=O)Oc1ccc(C2CO2)s1 | CC(=O)Oc1c[c]c(C2CO2)s1 + [H] | 481 |
| methyl | CC(=O)Oc1ccc(C)s1 | CC(=O)Oc1c[c]c(C)s1 + [H] | 481 |
| methoxymethyl | COCc1ccc(OC(C)=O)s1 | COCc1[c]cc(OC(C)=O)s1 + [H] | 481 |
| H | 2-acetoxythiophene, CC(=O)Oc1cccs1 | CC(=O)Oc1c[c]cs1 + [H] | 482 |
| fluoromethyl | CC(=O)Oc1ccc(CF)s1 | CC(=O)Oc1c[c]c(CF)s1 + [H] | 483 |
| amino | CC(=O)Oc1ccc(N)s1 | CC(=O)Oc1c[c]c(N)s1 + [H] | 484 |
| formyl | CC(=O)Oc1ccc(C=O)s1 | CC(=O)Oc1c[c]c(C=O)s1 + [H] | 484 |
| methoxy | COc1ccc(OC(C)=O)s1 | COc1[c]cc(OC(C)=O)s1 + [H] | 485 |
| acetoxy | CC(=O)Oc1ccc(OC(C)=O)s1 | CC(=O)Oc1[c]cc(OC(C)=O)s1 + [H] | 486 |
| trifluoromethyl | CC(=O)Oc1ccc(C(F)(F)F)s1 | CC(=O)Oc1c[c]c(C(F)(F)F)s1 + [H] | 488 |

| substituent | molecule | product | bond dissociation enthalpy (kJ/mol) |
| --- | --- | --- | --- |
| methoxymethyl | COCC1C=CNC=C1 | COCC1C=C[N]C=C1 + [H] | 340 |
| phenyl | C1=CC(c2ccccc2)C=CN1 | C1=CC(c2ccccc2)C=C[N]1 + [H] | 342 |
| tert-butyl | CC(C)(C)C1C=CNC=C1 | CC(C)(C)C1C=C[N]C=C1 + [H] | 342 |
| propynyl | CC#CC1C=CNC=C1 | CC#CC1C=C[N]C=C1 + [H] | 343 |
| 2-thienyl | C1=CC(c2cccs2)C=CN1 | C1=CC(c2cccs2)C=C[N]1 + [H] | 344 |
| methylthio | CSC1C=CNC=C1 | CSC1C=C[N]C=C1 + [H] | 346 |
| amino | NC1C=CNC=C1 | NC1C=C[N]C=C1 + [H] | 351 |
| cyano | N#CC1C=CNC=C1 | N#CC1C=C[N]C=C1 + [H] | 353 |
| trifluoromethyl | FC(F)(F)C1C=CNC=C1 | FC(F)(F)C1C=C[N]C=C1 + [H] | 353 |
| methoxy | COC1C=CNC=C1 | COC1C=C[N]C=C1 + [H] | 361 |
| acetoxy | CC(=O)OC1C=CNC=C1 | CC(=O)OC1C=C[N]C=C1 + [H] | 364 |
| nitro | O=[N+]([O-])C1C=CNC=C1 | O=[N+]([O-])C1C=C[N]C=C1 + [H] | 371 |